# Deprotonation enthalpies (calculated, isolated molecules, 298.15 K, ±2 kJ/mol)

## N#Cc1cc(O)no1

ion formed: atom; deprotonation enthalpy (kJ/mol)
N#Cc1cc([O-])no1: O; 1378.2

## NC(=O)c1cc(-c2ccccc2)no1

[NH-]C(=O)c1cc(-c2ccccc2)no1: N; 1459.3

## NC(=O)c1cc(-c2ccccc2)on1

[NH-]C(=O)c1cc(-c2ccccc2)on1: N; 1479.6

## NC(=O)c1cc(C(F)(F)F)on1

[NH-]C(=O)c1cc(C(F)(F)F)on1: N; 1450.1

## NC(=O)c1cc(C2CC2)no1

[NH-]C(=O)c1cc(C2CC2)no1: N; 1469.3

## NC(=O)c1cc(C=O)no1

[NH-]C(=O)c1cc(C=O)no1: N; 1438.3

## NC(=O)c1cc(Cc2ccccc2)no1

[NH-]C(=O)c1cc(Cc2ccccc2)no1: N; 1465.5

## NC(=O)c1cc(S)on1

NC(=O)c1cc([S-])on1: S; 1343.5
[NH-]C(=O)c1cc(S)on1: N; 1472.3

## NCc1cc(-c2ccccc2)on1

[NH-]Cc1cc(-c2ccccc2)on1: N; 1611.4

## NCc1cc(Br)no1

[NH-]Cc1cc(Br)no1: N; 1588.8